Computed conformers (isolated molecules, atoms numbered as in the SMILES, hydrogens last, machine-learned potential, ±0.1 kcal/mol)

**N[C@H](Nc1ccccc1)C(=O)O**

conformer	shape	ΔE (kcal/mol)
1	H13-N1-C2-N3 172°; N1-C2-N3-C4 86°; C2-N3-C4-C5 -25°; N1-C2-C10-O11 127°; C2-C10-O12-H22 -179°; hydrogen bond N3-H···O11 2.17 Å	0.00
2	H13-N1-C2-N3 154°; N1-C2-N3-C4 89°; C2-N3-C4-C5 -121°; N1-C2-C10-O11 -36°; C2-C10-O12-H22 -8°	0.25
3	H13-N1-C2-N3 -169°; N1-C2-N3-C4 157°; C2-N3-C4-C5 24°; N1-C2-C10-O11 -82°; C2-C10-O12-H22 9°	0.74
4	H13-N1-C2-N3 168°; N1-C2-N3-C4 82°; C2-N3-C4-C5 156°; N1-C2-C10-O11 -22°; C2-C10-O12-H22 177°	1.23
5	H13-N1-C2-N3 64°; N1-C2-N3-C4 178°; C2-N3-C4-C5 163°; N1-C2-C10-O11 -118°; C2-C10-O12-H22 180°	1.68

**O=Cc1cccc(S(=O)(=O)NCF)c1**

conformer	shape	ΔE (kcal/mol)
1	O1-C2-C3-C4 0°; C6-C7-S8-O9 -20°; C7-S8-N11-C12 77°; S8-N11-C12-F13 -77°	0.00
2	O1-C2-C3-C4 -1°; C6-C7-S8-O9 -22°; C7-S8-N11-C12 -75°; S8-N11-C12-F13 79°	0.13
3	O1-C2-C3-C4 178°; C6-C7-S8-O9 156°; C7-S8-N11-C12 75°; S8-N11-C12-F13 -78°	0.39
4	O1-C2-C3-C4 179°; C6-C7-S8-O9 18°; C7-S8-N11-C12 -110°; S8-N11-C12-F13 -82°	2.66
5	O1-C2-C3-C4 -178°; C6-C7-S8-O9 -10°; C7-S8-N11-C12 -106°; S8-N11-C12-F13 -82°	2.76